# Conformers of COc1cnncc1OC[C@H]1CC[C@H]1CC/C=N/O, computed (gas phase, atoms numbered as in the SMILES, hydrogens last, ±0.4 kJ/mol)

conformer,shape,relative energy (kJ/mol)
1,C1-O2-C3-C4 1°; C7-C8-O9-C10 -4°; C8-O9-C10-C11 -177°; O9-C10-C11-C12 -46°; C13-C14-C15-C16 -179°,0.0
2,C1-O2-C3-C4 1°; C7-C8-O9-C10 -2°; C8-O9-C10-C11 -180°; O9-C10-C11-C12 72°; C13-C14-C15-C16 -67°,2.6
3,C1-O2-C3-C4 -1°; C7-C8-O9-C10 138°; C8-O9-C10-C11 -52°; O9-C10-C11-C12 -179°; C13-C14-C15-C16 -178°,2.9
4,C1-O2-C3-C4 0°; C7-C8-O9-C10 -1°; C8-O9-C10-C11 -179°; O9-C10-C11-C12 68°; C13-C14-C15-C16 -77°,4.1
5,C1-O2-C3-C4 1°; C7-C8-O9-C10 4°; C8-O9-C10-C11 79°; O9-C10-C11-C12 70°; C13-C14-C15-C16 -67°,4.9